# Conformers, calculated (isolated molecules, atoms numbered as in the SMILES, hydrogens last, ±0.1 kcal/mol)

## CC[P@@](C)[C@@H]1CC[C@@H]2CCC[C@H]21

conformer: shape | relative energy (kcal/mol)
1: C1-C2-P3-C4 74°; C2-P3-C5-C6 -168° | 0.00
2: C1-C2-P3-C4 -172°; C2-P3-C5-C6 -48° | 1.10
3: C1-C2-P3-C4 156°; C2-P3-C5-C6 -175° | 1.19
4: C1-C2-P3-C4 75°; C2-P3-C5-C6 -51° | 1.36
5: C1-C2-P3-C4 79°; C2-P3-C5-C6 79° | 1.45

## CC[P@@](C)[C@@H]1CC[C@@H]2CCCC[C@H]21

1: C1-C2-P3-C4 -174°; C2-P3-C5-C6 -50°; C7 on C8 equatorial; C5 on C13 equatorial | 0.00
2: C1-C2-P3-C4 72°; C2-P3-C5-C6 -159°; C7 on C8 equatorial; C5 on C13 equatorial | 0.07
3: C1-C2-P3-C4 75°; C2-P3-C5-C6 -52°; C7 on C8 equatorial; C5 on C13 equatorial | 0.23
4: C1-C2-P3-C4 -54°; C2-P3-C5-C6 -171°; C7 on C8 equatorial; C5 on C13 equatorial | 0.28
5: C1-C2-P3-C4 77°; C2-P3-C5-C6 64°; C7 on C8 equatorial; C5 on C13 equatorial | 1.19

## CC[P@@](C)[C@@H]1CC[C@H]2CCCC[C@@H]21

1: C1-C2-P3-C4 74°; C2-P3-C5-C6 -160°; C7 on C8 equatorial; C5 on C13 equatorial | 0.00
2: C1-C2-P3-C4 -63°; C2-P3-C5-C6 -166°; C7 on C8 equatorial; C5 on C13 equatorial | 0.23
3: C1-C2-P3-C4 -176°; C2-P3-C5-C6 -52°; C7 on C8 equatorial; C5 on C13 equatorial | 0.72
4: C1-C2-P3-C4 75°; C2-P3-C5-C6 -54°; C7 on C8 equatorial; C5 on C13 equatorial | 0.91
5: C1-C2-P3-C4 131°; C2-P3-C5-C6 -163°; C7 on C8 equatorial; C5 on C13 equatorial | 1.50

## CC[P@@](C)[C@@H]1CC[C@@H]2c3cnnnc3CN[C@@H]2C1

1: C1-C2-P3-C4 -54°; C2-P3-C5-C6 -178°; P3 on C5 axial; C9 on C8 equatorial; N16 on C17 axial | 0.00
2: C1-C2-P3-C4 158°; C2-P3-C5-C6 -173°; P3 on C5 axial; C9 on C8 equatorial; N16 on C17 axial | 0.53
3: C1-C2-P3-C4 74°; C2-P3-C5-C6 -164° | 3.81
4: C1-C2-P3-C4 -57°; C2-P3-C5-C6 -171° | 3.83
5: C1-C2-P3-C4 78°; C2-P3-C5-C6 82° | 4.24

## CC[P@@](C)[C@@H]1CC[C@H]2c3cnnnc3CN[C@H]2C1

1: C1-C2-P3-C4 72°; C2-P3-C5-C6 -168°; P3 on C5 equatorial; C9 on C8 equatorial; N16 on C17 axial | 0.00
2: C1-C2-P3-C4 -57°; C2-P3-C5-C6 -175°; P3 on C5 equatorial; C9 on C8 equatorial; N16 on C17 axial | 0.00
3: C1-C2-P3-C4 159°; C2-P3-C5-C6 -173°; P3 on C5 equatorial; C9 on C8 equatorial; N16 on C17 axial | 0.82
4: C1-C2-P3-C4 -171°; C2-P3-C5-C6 -50°; P3 on C5 equatorial; C9 on C8 equatorial; N16 on C17 axial | 0.87
5: C1-C2-P3-C4 76°; C2-P3-C5-C6 -56°; P3 on C5 equatorial; C9 on C8 equatorial; N16 on C17 axial | 1.17

## CC[P@@](C)[C@@H]1CCC[C@H](C(F)F)S1

1: C1-C2-P3-C4 77°; C2-P3-C5-C6 76°; C8-C9-C10-F11 177°; P3 on C5 equatorial; C10 on C9 equatorial | 0.00
2: C1-C2-P3-C4 -172°; C2-P3-C5-C6 91°; C8-C9-C10-F11 60°; P3 on C5 equatorial; C10 on C9 equatorial | 0.23
3: C1-C2-P3-C4 77°; C2-P3-C5-C6 -167°; C8-C9-C10-F11 63°; P3 on C5 equatorial; C10 on C9 equatorial | 0.70
4: C1-C2-P3-C4 79°; C2-P3-C5-C6 77°; C8-C9-C10-F11 177°; P3 on C5 equatorial; C10 on C9 equatorial | 1.18
5: C1-C2-P3-C4 78°; C2-P3-C5-C6 -60°; C8-C9-C10-F11 -54°; P3 on C5 equatorial; C10 on C9 equatorial | 1.46